Computed electron affinities of radicals (gas phase, 298.15 K, from a machine-learned potential, ±1.8 kJ/mol):

| radical | anion | electron affinity (kJ/mol) |
| --- | --- | --- |
| C#CC[C](N)C=O | C#CC[C-](N)C=O | 124.4 |
| C#CCC([NH])C=O | C#CCC([NH-])C=O | 163.3 |
| [C]#CCC(N)C=O | [C-]#CCC(N)C=O | 321.3 |